Conformers, computed (gas phase, atoms numbered as in the SMILES, hydrogens last, ±0.4 kJ/mol)

**CC(C)(C)/C=C/CC(F)(F)F**

conformer,shape,energy above the lowest (kJ/mol)
1,C1-C2-C5-C6 -123°; C5-C6-C7-C8 -121°; C6-C7-C8-F9 62°,0.00
2,C1-C2-C5-C6 0°; C5-C6-C7-C8 0°; C6-C7-C8-F9 -61°,7.69

**CC(C)(C)/C=C\CCC(=O)O**

conformer,shape,energy above the lowest (kJ/mol)
1,C1-C2-C5-C6 -10°; C5-C6-C7-C8 -117°; C6-C7-C8-C9 69°; C7-C8-C9-O10 31°; C8-C9-O11-H27 -178°,0.00
2,C1-C2-C5-C6 -57°; C5-C6-C7-C8 110°; C6-C7-C8-C9 178°; C7-C8-C9-O10 2°; C8-C9-O11-H27 -180°,0.90
3,C1-C2-C5-C6 -57°; C5-C6-C7-C8 108°; C6-C7-C8-C9 67°; C7-C8-C9-O10 14°; C8-C9-O11-H27 -178°,1.34
4,C1-C2-C5-C6 -174°; C5-C6-C7-C8 -138°; C6-C7-C8-C9 61°; C7-C8-C9-O10 -119°; C8-C9-O11-H27 -179°,3.65

**CC(C)(C)/C=C/CS(C)(=O)=O**

conformer,shape,energy above the lowest (kJ/mol)
1,C1-C2-C5-C6 121°; C5-C6-C7-S8 -118°; C6-C7-S8-C9 65°,0.00
2,C1-C2-C5-C6 -120°; C5-C6-C7-S8 -92°; C6-C7-S8-C9 -58°,5.27
3,C1-C2-C5-C6 -120°; C5-C6-C7-S8 -106°; C6-C7-S8-C9 -175°,5.56
4,C1-C2-C5-C6 -121°; C5-C6-C7-S8 0°; C6-C7-S8-C9 180°,17.23

**CC(C)(C)/C=C\CS(C)(=O)=O**

conformer,shape,energy above the lowest (kJ/mol)
1,C1-C2-C5-C6 109°; C5-C6-C7-S8 -90°; C6-C7-S8-C9 -55°,0.00
2,C1-C2-C5-C6 -178°; C5-C6-C7-S8 -128°; C6-C7-S8-C9 63°,0.95
3,C1-C2-C5-C6 -118°; C5-C6-C7-S8 118°; C6-C7-S8-C9 -65°,1.70
4,C1-C2-C5-C6 -12°; C5-C6-C7-S8 -94°; C6-C7-S8-C9 -176°,2.05
5,C1-C2-C5-C6 -65°; C5-C6-C7-S8 -110°; C6-C7-S8-C9 -58°,6.39